**Conformers (computed, isolated molecules, atoms numbered as in the SMILES, hydrogens last, from a machine-learned potential, ±0.1 kcal/mol)**

**CS(=O)(=O)CCCCCCN**

conformer,shape,relative energy (kcal/mol)
1,C1-S2-C5-C6 66°; S2-C5-C6-C7 175°; C5-C6-C7-C8 -180°; C6-C7-C8-C9 -179°; C7-C8-C9-C10 -177°,0.00
2,C1-S2-C5-C6 179°; S2-C5-C6-C7 -177°; C5-C6-C7-C8 -65°; C6-C7-C8-C9 -175°; C7-C8-C9-C10 -62°,0.09
3,C1-S2-C5-C6 180°; S2-C5-C6-C7 179°; C5-C6-C7-C8 175°; C6-C7-C8-C9 59°; C7-C8-C9-C10 55°,0.17
4,C1-S2-C5-C6 -180°; S2-C5-C6-C7 -179°; C5-C6-C7-C8 177°; C6-C7-C8-C9 66°; C7-C8-C9-C10 176°,0.31
5,C1-S2-C5-C6 -171°; S2-C5-C6-C7 -72°; C5-C6-C7-C8 -176°; C6-C7-C8-C9 179°; C7-C8-C9-C10 180°,0.50

**C#CC[C@H]1N[C@H]1C=O**

conformer,shape,relative energy (kcal/mol)
1,C2-C3-C4-N5 -158°; N5-C6-C7-O8 11°,0.00
2,C2-C3-C4-N5 80°; N5-C6-C7-O8 13°,0.94
3,C2-C3-C4-N5 -153°; N5-C6-C7-O8 -154°,1.60
4,C2-C3-C4-N5 90°; N5-C6-C7-O8 -162°,1.81
5,C2-C3-C4-N5 -14°; N5-C6-C7-O8 -151°,3.20

**CC[C@H]1C[C@@H]1/C=C/C(F)(F)F**

conformer,shape,relative energy (kcal/mol)
1,C1-C2-C3-C4 -152°; C4-C5-C6-C7 11°; C6-C7-C8-F9 -1°,0.00
2,C1-C2-C3-C4 84°; C4-C5-C6-C7 10°; C6-C7-C8-F9 -1°,0.11
3,C1-C2-C3-C4 -154°; C4-C5-C6-C7 -34°; C6-C7-C8-F9 -121°,0.16
4,C1-C2-C3-C4 -155°; C4-C5-C6-C7 -85°; C6-C7-C8-F9 2°,0.25
5,C1-C2-C3-C4 -27°; C4-C5-C6-C7 12°; C6-C7-C8-F9 -122°,1.46

**CCc1cccc(NC(=O)CCl)c1**

conformer,shape,relative energy (kcal/mol)
1,C1-C2-C3-C4 -99°; C6-C7-N8-C9 179°; C7-N8-C9-O10 0°; N8-C9-C11-Cl12 0°,0.00
2,C1-C2-C3-C4 -91°; C6-C7-N8-C9 -177°; C7-N8-C9-O10 -1°; N8-C9-C11-Cl12 2°,0.02
3,C1-C2-C3-C4 -86°; C6-C7-N8-C9 0°; C7-N8-C9-O10 0°; N8-C9-C11-Cl12 3°,0.17
4,C1-C2-C3-C4 93°; C6-C7-N8-C9 -1°; C7-N8-C9-O10 0°; N8-C9-C11-Cl12 -1°,0.17